**Calculated geometry (isolated molecules, Å, at the energy minimum)**

CC(=O)Oc1c[nH]c([N+](=O)[O-])n1, C5H5N3O4

Rotational constants (GHz): 3.294, 0.452, 0.399

17
CC(=O)Oc1c[nH]c([N+](=O)[O-])n1
H -2.3778 0.8290 2.8341
N 1.6170 -0.7204 -1.3022
O 0.5893 1.4961 1.9762
H 2.0074 0.5745 0.3746
N -0.5865 -0.8944 -1.0840
C -0.5609 1.2117 1.7898
C 1.2880 0.0367 -0.2070
C -0.0813 -0.0989 -0.1096
O -0.5658 -2.5410 -3.3316
N 0.4871 -2.0931 -2.9287
O -0.9854 0.4140 0.7721
H -2.3130 2.3784 2.0083
O 1.5992 -2.2950 -3.4164
H -1.3776 2.1512 3.5017
C 0.4687 -1.2394 -1.7701
C -1.7326 1.6707 2.5978
H 2.5241 -0.8802 -1.7051

CC(=O)Oc1c[nH]cn1, C5H6N2O2

Rotational constants (GHz): 5.076, 1.056, 0.879

15
CC(=O)Oc1c[nH]cn1
H -2.0271 0.2425 0.4702
C 1.1345 -2.6624 -0.8418
N 0.8724 1.8363 0.2553
C -1.1787 0.8933 0.4479
O -1.0065 -1.7376 -0.2456
H 1.7468 -2.3083 -1.6671
C 0.1416 0.6949 0.1435
N -1.2392 2.2350 0.7611
H 0.2306 3.7838 0.8164
O 0.8309 -0.4241 -0.2440
C 0.1736 -1.5943 -0.4187
H 0.5806 -3.5489 -1.1274
H -2.0651 2.7347 1.0318
C 0.0059 2.7491 0.6303
H 1.7996 -2.8940 -0.0118

CC(=O)Oc1nc(C#N)c[nH]1, C6H5N3O2

Rotational constants (GHz): 4.413, 0.549, 0.489

16
CC(=O)Oc1nc(C#N)c[nH]1
C 0.0951 -3.0698 2.3867
H 1.0334 1.2552 -3.2337
C 0.1616 -0.3878 0.1798
H -1.5037 0.7915 0.6459
H -1.9929 -0.9780 2.4850
N -0.9620 -0.0313 0.8510
C 0.9751 1.9985 -2.4418
H 1.9881 2.1945 -2.0977
C -1.1661 -0.9986 1.8008
N 0.2544 -4.0288 3.0152
C -0.1361 -1.8836 1.6341
N 0.6999 -1.4895 0.6063
C 0.1602 1.4605 -1.3126
H 0.5167 2.9090 -2.8086
O 0.7163 0.3066 -0.8489
O -0.8399 1.9518 -0.8614